Conformers of CC(=O)c1cc(NS(=O)(=O)[C@H]2CCNC2)cc2ccncc12, calculated (isolated molecules, atoms numbered as in the SMILES, hydrogens last, from a machine-learned potential, ±0.004 eV):

conformer	shape	energy above the lowest (eV)
1	C1-C2-C4-C5 -19°; C5-C6-N7-S8 55°; C6-N7-S8-O9 -172°; N7-S8-C11-C12 -56°	0.000
2	C1-C2-C4-C5 -26°; C5-C6-N7-S8 141°; C6-N7-S8-O9 -170°; N7-S8-C11-C12 -172°	0.102
3	C1-C2-C4-C5 25°; C5-C6-N7-S8 -147°; C6-N7-S8-O9 -58°; N7-S8-C11-C12 67°	0.111
4	C1-C2-C4-C5 -141°; C5-C6-N7-S8 -128°; C6-N7-S8-O9 171°; N7-S8-C11-C12 65°	0.131
5	C1-C2-C4-C5 133°; C5-C6-N7-S8 30°; C6-N7-S8-O9 -61°; N7-S8-C11-C12 66°	0.164